Relaxed molecules, computed positions (Å). Atoms in the order of the SMILES, hydrogens last

atom x y z
N1 3.59 -0.46 1.75
C2 2.49 -0.75 1.52
C3 1.14 -1.15 1.28
C4 0.49 -0.70 0.20
O5 1.10 0.08 -0.72
C6 0.29 0.85 -1.53
C7 0.78 1.11 -2.81
C8 0.03 1.90 -3.67
C9 -1.19 2.43 -3.25
C10 -1.66 2.17 -1.97
C11 -0.91 1.38 -1.10
C12 0.51 -2.08 2.26
C13 0.05 -1.55 3.59
C14 -0.96 -1.99 2.57
H15 -0.53 -0.99 -0.01
H16 1.72 0.68 -3.11
H17 0.40 2.11 -4.66
H18 -1.77 3.05 -3.92
H19 -2.59 2.59 -1.63
H20 -1.26 1.21 -0.09
H21 0.94 -3.07 2.28
H22 0.16 -0.49 3.76
H23 0.21 -2.17 4.46
H24 -1.53 -1.22 2.08
H25 -1.49 -2.91 2.73

Bonds of each atom but hydrogen, with their lengths:
N1: C2 1.16
C2: N1 1.16, C3 1.43
C3: C2 1.43, C4 1.34, C12 1.49
C4: C3 1.34, O5 1.35, H15 1.08
O5: C4 1.35, C6 1.38
C6: O5 1.38, C7 1.40, C11 1.38
C7: C6 1.40, C8 1.39, H16 1.08
C8: C7 1.39, C9 1.39, H17 1.08
C9: C8 1.39, C10 1.39, H18 1.08
C10: C9 1.39, C11 1.39, H19 1.08
C11: C6 1.38, C10 1.39, H20 1.08
C12: C3 1.49, C13 1.50, C14 1.51, H21 1.08
C13: C12 1.50, C14 1.50, H22 1.08, H23 1.08
C14: C12 1.51, C13 1.50, H24 1.08, H25 1.07

Double bond: C3=C4
Triple bond: N1#C2
Aromatic bonds: C6:C7, C6:C11, C7:C8, C8:C9, C9:C10, C10:C11

SMILES: N#C/C(=C\Oc1ccccc1)C1CC1

atom x y z
C1 -2.02 -1.29 2.64
C2 -1.00 -1.50 1.56
O3 -0.30 -2.50 1.50
N4 -0.91 -0.51 0.63
C5 0.13 -0.51 -0.39
C6 1.38 0.13 0.12
C7 1.99 1.15 -0.49
C8 1.48 1.75 -1.75
Cl9 2.75 1.58 -3.04
C10 0.21 1.15 -2.25
C11 -0.39 0.13 -1.64
H12 -2.59 -2.21 2.77
H13 -1.50 -1.09 3.58
H14 -2.71 -0.47 2.43
H15 -1.40 0.36 0.80
H16 0.33 -1.57 -0.57
H17 1.79 -0.28 1.04
H18 2.90 1.58 -0.08
H19 1.38 2.83 -1.66
H20 -0.20 1.56 -3.16
H21 -1.31 -0.28 -2.04

Bonds of each atom but hydrogen, with their lengths:
C1: C2 1.50, H12 1.09, H13 1.09, H14 1.09
C2: C1 1.50, O3 1.22, N4 1.36
O3: C2 1.22
N4: C2 1.36, C5 1.46, H15 1.01
C5: N4 1.46, C6 1.49, C11 1.50, H16 1.09
C6: C5 1.49, C7 1.34, H17 1.09
C7: C6 1.34, C8 1.49, H18 1.09
C8: C7 1.49, Cl9 1.82, C10 1.49, H19 1.09
Cl9: C8 1.82
C10: C8 1.49, C11 1.33, H20 1.08
C11: C5 1.50, C10 1.33, H21 1.08

Double bonds: C2=O3, C6=C7, C10=C11

SMILES: CC(=O)N[C@@H]1C=C[C@@H](Cl)C=C1